Vibrations, computed (isolated molecules, harmonic)

CN(C)[C@@H]1C=C1CO, C6H11NO

Frequencies (harmonic, cm-1): 54, 71, 121, 191, 247, 251, 268, 296, 332, 342, 418, 519, 629, 717, 789, 880, 967, 992, 1030, 1039, 1059, 1080, 1102, 1121, 1188, 1209, 1231, 1250, 1310, 1369, 1374, 1425, 1438, 1469, 1490, 1496, 1502, 1504, 1517, 1819, 2939, 2944, 2983, 3012, 3073, 3076, 3090, 3120, 3123, 3287, 3838
Zero-point energy: 102.3 kcal/mol
Entropy at 298.15 K (vibrations below 60 cm^-1 counted as 60): 398.1 J/(mol K)
Rotational constants (GHz): 4.596, 1.068, 0.927

CN(C)[C@@H]1C=C1[N+](=O)[O-], C5H8N2O2

Frequencies (harmonic, cm-1): 32, 62, 83, 208, 230, 256, 273, 296, 382, 423, 508, 537, 676, 684, 808, 831, 852, 935, 1021, 1060, 1074, 1078, 1125, 1188, 1231, 1247, 1342, 1371, 1415, 1444, 1477, 1492, 1506, 1508, 1523, 1582, 1763, 2961, 2975, 3086, 3090, 3128, 3132, 3135, 3282
Zero-point energy: 83.4 kcal/mol
Entropy at 298.15 K (vibrations below 60 cm^-1 counted as 60): 401.1 J/(mol K)
Rotational constants (GHz): 3.052, 1.100, 0.971

COC(=O)C1=C[C@@H]1C(C)(C)C, C9H14O2

Frequencies (harmonic, cm-1): 31, 43, 62, 135, 159, 177, 224, 237, 260, 281, 294, 307, 331, 350, 378, 412, 513, 547, 621, 694, 768, 803, 819, 895, 925, 949, 954, 961, 999, 1041, 1050, 1073, 1088, 1185, 1202, 1223, 1243, 1260, 1292, 1320, 1386, 1399, 1404, 1431, 1476, 1485, 1488, 1492, 1496, 1508, 1509, 1511, 1523, 1747, 1812, 3021, 3022, 3026, 3066, 3066, 3096, 3098, 3100, 3101, 3106, 3110, 3148, 3182, 3278
Zero-point energy: 133.2 kcal/mol
Entropy at 298.15 K (vibrations below 60 cm^-1 counted as 60): 463.1 J/(mol K)
Rotational constants (GHz): 2.443, 0.585, 0.539

COC(=O)C1=C[C@@H]1[C@@H]1CO1, C7H8O3

Frequencies (harmonic, cm-1): 32, 49, 73, 139, 157, 180, 248, 288, 323, 351, 456, 548, 600, 706, 802, 818, 847, 858, 909, 953, 992, 1062, 1070, 1096, 1144, 1158, 1178, 1185, 1211, 1226, 1283, 1302, 1329, 1467, 1478, 1496, 1508, 1536, 1755, 1821, 3067, 3103, 3112, 3125, 3150, 3184, 3207, 3292
Zero-point energy: 87.0 kcal/mol
Entropy at 298.15 K (vibrations below 60 cm^-1 counted as 60): 421.8 J/(mol K)
Rotational constants (GHz): 3.872, 0.613, 0.552

COC(=O)C1=C[C@@H]1CCl, C6H7ClO2

Frequencies (harmonic, cm-1): 36, 53, 64, 134, 159, 181, 229, 299, 347, 430, 519, 576, 712, 760, 796, 818, 866, 942, 993, 1035, 1066, 1094, 1185, 1192, 1216, 1229, 1292, 1306, 1405, 1477, 1488, 1497, 1507, 1755, 1820, 3067, 3089, 3111, 3150, 3156, 3185, 3293
Zero-point energy: 75.1 kcal/mol
Entropy at 298.15 K (vibrations below 60 cm^-1 counted as 60): 418.8 J/(mol K)
Rotational constants (GHz): 4.987, 0.512, 0.481

COC(=O)C1=C[C@@H]1OC(F)(F)F, C6H5F3O3

Frequencies (harmonic, cm-1): 20, 33, 60, 89, 125, 148, 168, 231, 315, 350, 380, 438, 483, 516, 582, 610, 645, 712, 735, 823, 840, 887, 930, 1031, 1039, 1058, 1101, 1186, 1189, 1216, 1245, 1256, 1284, 1321, 1399, 1478, 1497, 1506, 1769, 1825, 3070, 3154, 3169, 3190, 3301
Zero-point energy: 69.2 kcal/mol
Entropy at 298.15 K (vibrations below 60 cm^-1 counted as 60): 454.4 J/(mol K)
Rotational constants (GHz): 2.192, 0.417, 0.383